Bond strengths, calculated (gas phase, 298.15 K, some bonds left out, from a machine-learned potential, ±0.02 eV)

CC(C)c1cc(C(N)=O)n[nH]1:

bond  radicals formed                    bond dissociation enthalpy (eV)
C-H   CC(C)c1[c]c(C(N)=O)n[nH]1 + [H]    5.289
C-C   C[CH]C + NC(=O)c1c[c][nH]n1        4.745
C-C   CC(C)c1c[c]n[nH]1 + N[C]=O         4.704
N-H   CC(C)C1=CC(C(N)=O)=N[N]1 + [H]     4.545
C-N   CC(C)c1cc([C]=O)n[nH]1 + [NH2]     4.427
C-H   [CH2]C(C)c1cc(C(N)=O)n[nH]1 + [H]  4.404
C-H   C[C](C)c1cc(C(N)=O)n[nH]1 + [H]    3.713
C-C   [CH3] + C[CH]c1cc(C(N)=O)n[nH]1    3.330

CC(C)c1cc(C2CC2)[nH]n1:

bond  radicals formed                   bond dissociation enthalpy (eV)
C-H   CC(C)c1[c]c(C2CC2)[nH]n1 + [H]    5.191
C-C   CC(C)c1c[c][nH]n1 + [CH]1CC1      5.175
C-H   CC(C)c1cc(C2[CH]C2)[nH]n1 + [H]   4.702
C-C   C[CH]C + [c]1cc(C2CC2)[nH]n1      4.621
C-H   [CH2]C(C)c1cc(C2CC2)[nH]n1 + [H]  4.414
N-H   CC(C)C1=N[N]C(C2CC2)=C1 + [H]     4.290
C-H   CC(C)c1cc([C]2CC2)[nH]n1 + [H]    4.244
C-H   C[C](C)c1cc(C2CC2)[nH]n1 + [H]    3.776
C-C   [CH3] + C[CH]c1cc(C2CC2)[nH]n1    3.418

CC(C)c1cc(C2CC2)n[nH]1:

bond  radicals formed                   bond dissociation enthalpy (eV)
C-H   CC(C)c1[c]c(C2CC2)n[nH]1 + [H]    5.207
C-C   CC(C)c1c[c]n[nH]1 + [CH]1CC1      5.124
C-H   CC(C)c1cc(C2[CH]C2)n[nH]1 + [H]   4.713
C-C   C[CH]C + [c]1cc(C2CC2)n[nH]1      4.702
C-H   [CH2]C(C)c1cc(C2CC2)n[nH]1 + [H]  4.417
C-H   CC(C)c1cc([C]2CC2)n[nH]1 + [H]    4.389
N-H   CC(C)C1=CC(C2CC2)=N[N]1 + [H]     4.291
C-H   C[C](C)c1cc(C2CC2)n[nH]1 + [H]    3.705
C-C   [CH3] + C[CH]c1cc(C2CC2)n[nH]1    3.312

CC(C)c1cc(C=O)[nH]n1:

bond  radicals formed                 bond dissociation enthalpy (eV)
C-H   CC(C)c1[c]c(C=O)[nH]n1 + [H]    5.219
C-C   C[CH]C + O=Cc1c[c]n[nH]1        4.683
N-H   CC(C)C1=N[N]C(C=O)=C1 + [H]     4.664
C-C   CC(C)c1c[c][nH]n1 + [CH]=O      4.609
C-H   [CH2]C(C)c1cc(C=O)[nH]n1 + [H]  4.418
C-H   CC(C)c1cc([C]=O)[nH]n1 + [H]    3.995
C-H   C[C](C)c1cc(C=O)[nH]n1 + [H]    3.788
C-C   [CH3] + C[CH]c1cc(C=O)[nH]n1    3.416

CC(C)c1cc(C=O)n[nH]1:

bond  radicals formed                 bond dissociation enthalpy (eV)
C-H   CC(C)c1[c]c(C=O)n[nH]1 + [H]    5.279
C-C   C[CH]C + O=Cc1c[c][nH]n1        4.739
N-H   CC(C)C1=CC(C=O)=N[N]1 + [H]     4.635
C-C   CC(C)c1c[c]n[nH]1 + [CH]=O      4.513
C-H   [CH2]C(C)c1cc(C=O)n[nH]1 + [H]  4.402
C-H   CC(C)c1cc([C]=O)n[nH]1 + [H]    3.994
C-H   C[C](C)c1cc(C=O)n[nH]1 + [H]    3.719
C-C   [CH3] + C[CH]c1cc(C=O)n[nH]1    3.337

CC(C)c1cc(CN)n[nH]1:

bond  radicals formed                 bond dissociation enthalpy (eV)
C-H   CC(C)c1[c]c(CN)n[nH]1 + [H]     5.203
C-C   C[CH]C + NCc1c[c][nH]n1         4.685
N-H   CC(C)C1=CC(CN)=N[N]1 + [H]      4.439
C-H   [CH2]C(C)c1cc(CN)n[nH]1 + [H]   4.416
C-C   CC(C)c1c[c]n[nH]1 + [CH2]N      4.370
N-H   CC(C)c1cc(C[NH])n[nH]1 + [H]    4.339
C-H   C[C](C)c1cc(CN)n[nH]1 + [H]     3.715
C-H   CC(C)c1cc([CH]N)n[nH]1 + [H]    3.529
C-C   [CH3] + C[CH]c1cc(CN)n[nH]1     3.319
C-N   [CH2]c1cc(C(C)C)[nH]n1 + [NH2]  3.267